Conformers (calculated, isolated molecules, atoms numbered as in the SMILES, hydrogens last, ±0.4 kJ/mol)

**CC(=O)ON1C[C@@H](C)CC1=O**

| conformer | shape | energy above the lowest (kJ/mol) |
| --- | --- | --- |
| 1 | C1-C2-O4-N5 -173°; C2-O4-N5-C6 -80° | 0.00 |
| 2 | C1-C2-O4-N5 173°; C2-O4-N5-C6 80° | 1.70 |
| 3 | C1-C2-O4-N5 173°; C2-O4-N5-C6 95° | 6.62 |
| 4 | C1-C2-O4-N5 -175°; C2-O4-N5-C6 -107° | 7.44 |
| 5 | C1-C2-O4-N5 1°; C2-O4-N5-C6 134° | 15.43 |

**C=C/C=C(/C(=C)C)C(=O)CN**

| conformer | shape | energy above the lowest (kJ/mol) |
| --- | --- | --- |
| 1 | C1-C2-C3-C4 -178°; C3-C4-C5-C6 176°; C3-C4-C8-O9 -91°; C4-C8-C10-N11 178°; C8-C10-N11-H23 55° | 0.00 |
| 2 | C1-C2-C3-C4 178°; C3-C4-C5-C6 -174°; C3-C4-C8-O9 75°; C4-C8-C10-N11 -160°; C8-C10-N11-H23 -36° | 2.04 |
| 3 | C1-C2-C3-C4 179°; C3-C4-C5-C6 52°; C3-C4-C8-O9 44°; C4-C8-C10-N11 -173°; C8-C10-N11-H23 -48° | 7.17 |
| 4 | C1-C2-C3-C4 179°; C3-C4-C5-C6 48°; C3-C4-C8-O9 45°; C4-C8-C10-N11 -159°; C8-C10-N11-H23 -155° | 8.33 |
| 5 | C1-C2-C3-C4 -37°; C3-C4-C5-C6 -178°; C3-C4-C8-O9 109°; C4-C8-C10-N11 175°; C8-C10-N11-H23 48° | 8.78 |

**C1CC[C@@H]2CCOCCC[C@H]2C1**

| conformer | shape | energy above the lowest (kJ/mol) |
| --- | --- | --- |
| 1 | C5 on C4 equatorial; C10 on C11 equatorial | 0.00 |
| 2 | C5 on C4 equatorial; C10 on C11 equatorial | 9.12 |
| 3 | differs in other angles | 19.82 |
| 4 | C5 on C4 equatorial; C10 on C11 equatorial | 21.07 |
| 5 | differs in other angles | 27.78 |

**C=C[C@@H]1CC[C@@H](C)C[C@H]1F**

| conformer | shape | energy above the lowest (kJ/mol) |
| --- | --- | --- |
| 1 | C1-C2-C3-C4 1°; C2 on C3 equatorial; C7 on C6 equatorial; F10 on C9 equatorial | 0.00 |
| 2 | C1-C2-C3-C4 -116°; C2 on C3 equatorial; C7 on C6 equatorial; F10 on C9 equatorial | 0.40 |
| 3 | C1-C2-C3-C4 121°; C2 on C3 equatorial; C7 on C6 equatorial; F10 on C9 equatorial | 3.53 |
| 4 | C1-C2-C3-C4 -121°; C2 on C3 axial; C7 on C6 axial; F10 on C9 axial | 13.76 |
| 5 | C1-C2-C3-C4 131°; C2 on C3 axial; C7 on C6 axial; F10 on C9 axial | 15.89 |

**C=C[C@@H]1CC[C@H](C)C[C@H]1F**

| conformer | shape | energy above the lowest (kJ/mol) |
| --- | --- | --- |
| 1 | C1-C2-C3-C4 -124°; C2 on C3 axial; C7 on C6 equatorial; F10 on C9 axial | 0.00 |
| 2 | C1-C2-C3-C4 -9°; C2 on C3 axial; C7 on C6 equatorial; F10 on C9 axial | 0.87 |
| 3 | C1-C2-C3-C4 3° | 19.58 |
| 4 | C1-C2-C3-C4 -2° | 21.15 |
| 5 | C1-C2-C3-C4 -117° | 21.19 |

**C=CCCNC(=O)[C@@H](N)Cc1ccccc1**

| conformer | shape | energy above the lowest (kJ/mol) |
| --- | --- | --- |
| 1 | C1-C2-C3-C4 116°; C2-C3-C4-N5 59°; C3-C4-N5-C6 79°; C4-N5-C6-O7 3°; N5-C6-C8-N9 6°; hydrogen bond N5-H···N9 2.12 Å | 0.00 |
| 2 | C1-C2-C3-C4 113°; C2-C3-C4-N5 -63°; C3-C4-N5-C6 -148°; C4-N5-C6-O7 -1°; N5-C6-C8-N9 9° | 3.38 |
| 3 | C1-C2-C3-C4 -118°; C2-C3-C4-N5 58°; C3-C4-N5-C6 179°; C4-N5-C6-O7 -12°; N5-C6-C8-N9 139° | 4.97 |
| 4 | C1-C2-C3-C4 -111°; C2-C3-C4-N5 62°; C3-C4-N5-C6 79°; C4-N5-C6-O7 6°; N5-C6-C8-N9 20° | 5.96 |
| 5 | C1-C2-C3-C4 -115°; C2-C3-C4-N5 -63°; C3-C4-N5-C6 -85°; C4-N5-C6-O7 1°; N5-C6-C8-N9 -20° | 6.50 |